## Heats of reaction, calculated (gas phase, 298.15 K, machine-learned potential, ±0.7 kcal/mol)

| reaction | type | reaction enthalpy (kcal/mol) | Gibbs energy of reaction (kcal/mol) | log10 K |
| --- | --- | --- | --- | --- |
| Cc1ccc(C2CC2)cc1O + ClCl = Cc1ccc(C2CC2Cl)cc1O + Cl | chlorination of a saturated carbon | -27.8 | -27.4 | 20.1 |
| Cc1ccc(C2CC2)cc1O + [H][H] = CCCc1ccc(C)c(O)c1 | opening of the three-membered ring with hydrogen | -35.7 | -28.0 | 20.5 |
| Cc1ccc(C2CC2)cc1O + [H][H] = Cc1ccc(C(C)C)cc1O | opening of the three-membered ring with hydrogen | -36.7 | -28.8 | 21.1 |
| Cc1ccc(C2CC2)cc1O + O[N+](=O)[O-] = Cc1cc([N+](=O)[O-])c(C2CC2)cc1O + O | nitration of the aromatic ring with nitric acid | -28.9 | -27.4 | 20.1 |
| Cc1ccc(C2CC2)cc1O + ClCl = Cc1c(O)cc(C2CC2)cc1Cl + Cl | chlorination of the aromatic ring | -29.5 | -29.1 | 21.4 |
| Cc1ccc(C2CC2)cc1O + ClCl = Cc1cc(Cl)c(C2CC2)cc1O + Cl | chlorination of the aromatic ring | -28.9 | -28.5 | 20.9 |
| Cc1ccc(C2CC2)cc1O + O[N+](=O)[O-] = Cc1ccc(C2CC2)c([N+](=O)[O-])c1O + O | nitration of the aromatic ring with nitric acid | -30.5 | -28.3 | 20.7 |
| Cc1ccc(C2CC2)cc1O + ClCl = Cc1ccc(C2(Cl)CC2)cc1O + Cl | chlorination of a saturated carbon | -28.6 | -27.9 | 20.4 |
| C#CNC(=O)c1nc(C#C)c[nH]1 + C = C#CNC=O + C#Cc1c[nH]c(C)n1 | exchange of groups with methane | 11.1 | 8.0 | -5.9 |
| C#CNC(=O)c1nc(C#C)c[nH]1 + [H][H] = C#Cc1c[nH]c(C(=O)NC=C)n1 | hydrogenation of the C#C bond to C=C | -51.2 | -42.2 | 30.9 |
| C#CNC(=O)c1nc(C#C)c[nH]1 + ClCl = C#CNC(=O)c1nc(C#C)c(Cl)[nH]1 + Cl | chlorination of the aromatic ring | -25.1 | -24.6 | 18.0 |
| C#CNC(=O)c1nc(C#C)c[nH]1 + [H][H] = C#CNC(=O)c1nc(C=C)c[nH]1 | hydrogenation of the C#C bond to C=C | -43.6 | -34.7 | 25.4 |
| C#CNC(=O)c1nc(C#C)c[nH]1 + O[N+](=O)[O-] = C#CNC(=O)c1nc(C#C)c([N+](=O)[O-])[nH]1 + O | nitration of the aromatic ring with nitric acid | -23.1 | -21.7 | 15.9 |
| C#CNC(=O)c1nc(C#C)c[nH]1 + C = C#C + C#CNC(=O)c1nc(C)c[nH]1 | exchange of groups with methane | 5.4 | 5.0 | -3.7 |
| C#CNC(=O)c1nc(C#C)c[nH]1 + O = C#CN + C#Cc1c[nH]c(C(=O)O)n1 | hydrolysis of the C(=O)-N bond | 3.7 | 2.8 | -2.1 |
| C#CCOC(=O)C(O)O + ClCl = C#CCOC(=O)C(O)(O)Cl + Cl | chlorination of a saturated carbon | -31.4 | -30.5 | 22.3 |
| C#CCOC(=O)C(O)O + [H][H] = C=CCOC(=O)C(O)O | hydrogenation of the C#C bond to C=C | -43.3 | -34.3 | 25.1 |
| C#CCOC(=O)C(O)O + O = C#CCO + O=C(O)C(O)O | hydrolysis of the C(=O)-O bond | 3.6 | 2.1 | -1.5 |
| C#CCOC(=O)C(O)O + ClCl = C#CC(Cl)OC(=O)C(O)O + Cl | chlorination of a saturated carbon | -25.3 | -24.6 | 18.1 |
| C#CCOC(=O)C(O)O + C = C#C + CCOC(=O)C(O)O | exchange of groups with methane | 1.9 | 1.8 | -1.3 |
| C#CCOC(=O)C(O)O = C#CCOC(=O)C(=O)O + [H][H] | loss of hydrogen from the alcohol | 7.7 | -0.5 | 0.4 |
| C#CCOC(=O)C(O)O + C = C#CCOC(C)=O + OCO | exchange of groups with methane | 1.8 | -0.6 | 0.4 |
| Cc1ccc(C(O)(C#N)CC2CCC2)cc1 + [H][H] = CCCCCC(O)(C#N)c1ccc(C)cc1 | opening of the four-membered ring with hydrogen | -33.2 | -25.6 | 18.8 |
| Cc1ccc(C(O)(C#N)CC2CCC2)cc1 + ClCl = Cc1ccc(C(O)(C#N)CC2CCC2)cc1Cl + Cl | chlorination of the aromatic ring | -29.2 | -27.9 | 20.5 |
| Cc1ccc(C(O)(C#N)CC2CCC2)cc1 + ClCl = Cc1ccc(C(O)(C#N)CC2CCC2)c(Cl)c1 + Cl | chlorination of the aromatic ring | -26.1 | -25.1 | 18.4 |
| Cc1ccc(C(O)(C#N)CC2CCC2)cc1 + C = C#N + Cc1ccc(C(C)(O)CC2CCC2)cc1 | exchange of groups with methane | 6.1 | 6.0 | -4.4 |
| Cc1ccc(C(O)(C#N)CC2CCC2)cc1 + [H][H] = CCC(C)CC(O)(C#N)c1ccc(C)cc1 | opening of the four-membered ring with hydrogen | -33.1 | -25.6 | 18.7 |
| Cc1ccc(C(O)(C#N)CC2CCC2)cc1 + ClCl = N#CC(O)(CC1CCC1)c1ccc(CCl)cc1 + Cl | chlorination of a saturated carbon | -26.8 | -25.6 | 18.7 |
| Cc1ccc(C(O)(C#N)CC2CCC2)cc1 = Cc1ccc(C(C#N)=CC2CCC2)cc1 + O | loss of water | 4.4 | -7.5 | 5.5 |
| Cc1ccc(C(O)(C#N)CC2CCC2)cc1 + O[N+](=O)[O-] = Cc1ccc(C(O)(C#N)CC2CCC2)cc1[N+](=O)[O-] + O | nitration of the aromatic ring with nitric acid | -27.9 | -25.4 | 18.6 |